# Computed bond dissociation enthalpies (isolated molecules, 298.15 K, ±0.02 eV)

## COCC(=O)C1CC1

bond: radicals formed | bond dissociation enthalpy (eV)
C-H: COCC(=O)C1[CH]C1 + [H] | 4.745
C-H: COCC(=O)[C]1CC1 + [H] | 4.620
C-H: [CH2]OCC(=O)C1CC1 + [H] | 4.186
C-C: COC[C]=O + [CH]1CC1 | 4.139
C-H: CO[CH]C(=O)C1CC1 + [H] | 3.649
C-O: [CH3] + [O]CC(=O)C1CC1 | 3.594
C-C: [CH2]OC + O=[C]C1CC1 | 3.444
C-O: C[O] + [CH2]C(=O)C1CC1 | 3.381

## C=COCF

C-F: [CH2]OC=C + [F] | 5.006
C-H: [CH]=COCF + [H] | 4.919
C-H: C=[C]OCF + [H] | 4.784
C-H: C=CO[CH]F + [H] | 4.341
C-O: [CH]=C + [O]CF | 4.204
C-O: C=C[O] + [CH2]F | 3.113

## COCCC(=N)O

C-O: COCC[C]=N + [OH] | 4.680
O-H: COCCC(=N)[O] + [H] | 4.420
N-H: COCCC(=[N])O + [H] | 4.303
C-H: [CH2]OCCC(=N)O + [H] | 4.195
C-C: [CH2]COC + N=[C]O | 4.175
C-H: CO[CH]CC(=N)O + [H] | 4.125
C-H: COC[CH]C(=N)O + [H] | 4.076
C-O: C[O] + [CH2]CC(=N)O | 3.729
C-O: [CH3] + N=C(O)CC[O] | 3.680
C-C: [CH2]OC + [CH2]C(=N)O | 3.492

## N#Cc1csc(C#N)n1

C-C: [C]#N + N#Cc1n[c]cs1 | 5.687
C-C: N#Cc1cs[c]n1 + [C]#N | 5.483
C-H: N#Cc1[c]sc(C#N)n1 + [H] | 5.221

## C=C(C)C[SiH3]

C-H: [CH]=C(C)C[SiH3] + [H] | 4.868
C-C: C=[C]C[SiH3] + [CH3] | 4.260
C-C: C=[C]C + [CH2][SiH3] | 4.186
Si-H: C=C(C)C[SiH2] + [H] | 3.998
C-H: [CH2]C(=C)C[SiH3] + [H] | 3.829
C-H: C=C(C)[CH][SiH3] + [H] | 3.779
C-Si: [CH2]C(=C)C + [SiH3] | 3.191

## C=CCC(=O)N(C)CN

C-H: [CH]=CCC(=O)N(C)CN + [H] | 4.845
C-H: C=[C]CC(=O)N(C)CN + [H] | 4.715
N-H: C=CCC(=O)N(C)C[NH] + [H] | 4.410
C-C: [CH]=C + [CH2]C(=O)N(C)CN | 4.199
C-H: C=CCC(=O)N(C)[CH]N + [H] | 4.011
C-H: [CH2]N(CN)C(=O)CC=C + [H] | 3.976
C-N: C=CC[C]=O + C[N]CN | 3.916
C-N: C=CCC(=O)[N]CN + [CH3] | 3.866
C-N: C=CCC(=O)[N]C + [CH2]N | 3.737
C-H: C=C[CH]C(=O)N(C)CN + [H] | 3.581
C-N: [CH2]N(C)C(=O)CC=C + [NH2] | 3.504
C-C: [CH2]C=C + CN([C]=O)CN | 3.053

## N#CN1CCC(S)C1

C-N: [C]#N + SC1CC[N]C1 | 4.671
C-H: N#CN1C[CH]C(S)C1 + [H] | 4.205
C-H: N#CN1[CH]CC(S)C1 + [H] | 4.032
C-H: N#CN1CC[C](S)C1 + [H] | 4.020
C-H: N#CN1[CH]C(S)CC1 + [H] | 3.960
S-H: N#CN1CCC([S])C1 + [H] | 3.818
C-S: N#CN1C[CH]CC1 + [SH] | 3.128

## FC(F)(F)OC1CCC1

C-F: [F] + F[C](F)OC1CCC1 | 5.556
C-O: F[C](F)F + [O]C1CCC1 | 4.502
C-O: [O]C(F)(F)F + [CH]1CCC1 | 4.453
C-H: FC(F)(F)OC1[CH]CC1 + [H] | 4.406
C-H: FC(F)(F)OC1C[CH]C1 + [H] | 4.375
C-H: FC(F)(F)O[C]1CCC1 + [H] | 4.321